## Calculated geometry (gas phase, Å, at the energy minimum)

### C=C[C@H](N)C(=O)OCS(C)(=O)=O, C6H11NO4S

23
C6H11NO4S
C 1.38 0.37 1.45
O 1.34 0.04 -2.78
S -0.04 -0.36 -2.75
N -0.57 0.68 2.91
C 0.04 1.03 1.65
H 0.31 -2.58 -2.29
H -1.40 1.23 3.06
H -0.87 -0.29 2.88
O -0.35 1.27 -0.67
H 0.18 2.12 1.61
H -1.22 -2.02 -1.57
H -0.94 1.77 -2.56
C 1.96 -0.41 2.35
O -1.74 -0.11 0.45
H 1.86 0.57 0.50
H 0.34 -1.62 -0.79
C -0.18 -1.79 -1.73
H -1.99 0.56 -1.74
O -0.76 -0.58 -3.97
C -0.97 0.91 -1.89
H 1.50 -0.60 3.31
H 2.92 -0.86 2.15
C -0.81 0.66 0.44

Rotational constants (GHz): 1.615, 0.480, 0.436

### C=CCOC(=O)[C@H](C)N, C6H11NO2

20
C6H11NO2
H -0.25 0.11 2.50
H 1.11 2.19 0.74
H 1.96 -0.64 2.86
N 1.81 0.31 2.54
H -0.30 -2.30 -0.94
H 2.57 0.50 1.90
H 0.39 -0.29 -2.35
H -1.30 0.21 -4.05
O -0.78 -0.63 0.19
C 0.55 0.42 1.83
O 1.44 -0.95 0.04
C -0.95 -1.42 -1.01
H 0.33 2.50 2.29
C 0.32 1.86 1.41
C -0.64 -0.63 -2.23
C 0.49 -0.47 0.60
H -1.99 -1.73 -1.00
C -1.55 -0.35 -3.16
H -0.63 1.97 0.89
H -2.58 -0.68 -3.05

Rotational constants (GHz): 3.518, 0.848, 0.783